Bonds broken and formed, calculated (isolated molecules, 298.15 K, bond dissociation enthalpies in kJ/mol, ±3 kJ/mol)

C[Si](C)(CO)C1CCC(NS(=O)(=O)c2cc(Br)[nH]n2)CN1 + chloromethane (CCl) -> methane (C) + C[Si](C)(CO)C1CCC(NS(=O)(=O)c2cc(Br)[nH]n2)C(Cl)N1; broken H-C in C[Si](C)(CO)C1CCC(NS(=O)(=O)c2cc(Br)[nH]n2)CN1 388.0, C-Cl in chloromethane (CCl) 349.7; formed H-C in methane (C) 438.0, C-Cl in C[Si](C)(CO)C1CCC(NS(=O)(=O)c2cc(Br)[nH]n2)C(Cl)N1 343.9; ΔH 737.7 - 781.9 = -44.2 kJ/mol